Conformers of C=C(C)CNC(=O)[C@@H](N)N(C)C (computed, isolated molecules, atoms numbered as in the SMILES, hydrogens last, ±0.4 kJ/mol):

conformer: shape, energy above the lowest (kJ/mol)
1: C1-C2-C4-N5 -116°; C2-C4-N5-C6 -98°; C4-N5-C6-O7 -1°; N5-C6-C8-N9 -162°; C6-C8-N9-H22 -14°; hydrogen bond N9-H···O7 2.13 Å, 0.00
2: C1-C2-C4-N5 -4°; C2-C4-N5-C6 108°; C4-N5-C6-O7 1°; N5-C6-C8-N9 -162°; C6-C8-N9-H22 -12°; hydrogen bond N9-H···O7 2.13 Å, 2.46
3: C1-C2-C4-N5 112°; C2-C4-N5-C6 -86°; C4-N5-C6-O7 -10°; N5-C6-C8-N9 -167°; C6-C8-N9-H22 -127°; hydrogen bond N9-H···O7 2.12 Å, 3.13
4: C1-C2-C4-N5 120°; C2-C4-N5-C6 103°; C4-N5-C6-O7 0°; N5-C6-C8-N9 17°; C6-C8-N9-H22 -171°, 11.84